# Isomers of C15H16F3N3O, computed (isolated molecules, 298.15 K, ±0.3 kcal/mol)

isomer	relative enthalpy (kcal/mol)
CC(C)(C)c1nccn1/C=N/c1cccc(OC(F)(F)F)c1	0.0
CC(C)(C)c1nccn1/C=N\c1cccc(OC(F)(F)F)c1	4.5